Conformers, calculated (isolated molecules, atoms numbered as in the SMILES, hydrogens last, ±0.1 kcal/mol)

c1noc(CN[C@@H]2CC[C@H]3SCC[C@H]23)n1:

conformer	shape	energy above the lowest (kcal/mol)
1	O3-C4-C5-N6 -161°; C4-C5-N6-C7 70°; C5-N6-C7-C8 -158°	0.00
2	O3-C4-C5-N6 158°; C4-C5-N6-C7 -69°; C5-N6-C7-C8 -77°	0.13
3	O3-C4-C5-N6 54°; C4-C5-N6-C7 56°; C5-N6-C7-C8 -161°	0.36
4	O3-C4-C5-N6 -57°; C4-C5-N6-C7 -56°; C5-N6-C7-C8 -72°	0.43
5	O3-C4-C5-N6 -148°; C4-C5-N6-C7 -167°; C5-N6-C7-C8 -73°	0.90

c1noc(N[C@@H]2C[C@H]3CCSC[C@H]3C2)n1:

conformer	shape	energy above the lowest (kcal/mol)
1	O3-C4-N5-C6 -170°; C4-N5-C6-C7 -76°; C7 on C8 axial; C14 on C13 equatorial	0.00
2	O3-C4-N5-C6 172°; C4-N5-C6-C7 60°; C7 on C8 axial; C14 on C13 equatorial	0.10
3	O3-C4-N5-C6 15°; C4-N5-C6-C7 59°; C7 on C8 equatorial; C14 on C13 axial	0.27
4	O3-C4-N5-C6 -13°; C4-N5-C6-C7 -166°; C7 on C8 equatorial; C14 on C13 axial	0.28
5	O3-C4-N5-C6 15°; C4-N5-C6-C7 -76°; C7 on C8 axial; C14 on C13 equatorial	0.62

c1noc(O[C@@H]2CC[C@@H]3CCCN[C@@H]3C2)n1:

conformer	shape	energy above the lowest (kcal/mol)
1	O3-C4-O5-C6 -179°; C4-O5-C6-C7 -156°; O5 on C6 equatorial; C10 on C9 axial; N13 on C14 equatorial; C8 on C9 equatorial; C15 on C14 axial	0.00
2	O3-C4-O5-C6 179°; C4-O5-C6-C7 -81°; O5 on C6 equatorial; C10 on C9 axial; N13 on C14 equatorial; C8 on C9 equatorial; C15 on C14 axial	0.07
3	O3-C4-O5-C6 -180°; C4-O5-C6-C7 64°; O5 on C6 equatorial; C10 on C9 axial; N13 on C14 equatorial; C8 on C9 equatorial; C15 on C14 axial	1.85
4	O3-C4-O5-C6 4°; C4-O5-C6-C7 -162°; O5 on C6 equatorial; C10 on C9 axial; N13 on C14 equatorial; C8 on C9 equatorial; C15 on C14 axial	2.34
5	O3-C4-O5-C6 1°; C4-O5-C6-C7 64°; O5 on C6 equatorial; C10 on C9 axial; N13 on C14 equatorial; C8 on C9 equatorial; C15 on C14 axial	4.38

c1noc(O[C@@H]2CN[C@@H]3CCNCC[C@@H]3C2)n1:

conformer	shape	energy above the lowest (kcal/mol)
1	O3-C4-O5-C6 -180°; C4-O5-C6-C7 -161°; O5 on C6 equatorial; C10 on C9 axial; C14 on C15 equatorial	0.00
2	O3-C4-O5-C6 180°; C4-O5-C6-C7 -81°; O5 on C6 equatorial; C10 on C9 axial; C14 on C15 equatorial	0.10
3	O3-C4-O5-C6 178°; C4-O5-C6-C7 -80°; O5 on C6 equatorial; C10 on C9 axial; C14 on C15 equatorial	0.75
4	O3-C4-O5-C6 -177°; C4-O5-C6-C7 -160°; O5 on C6 equatorial; C10 on C9 axial; C14 on C15 equatorial	0.81
5	O3-C4-O5-C6 1°; C4-O5-C6-C7 -160°; O5 on C6 equatorial; C10 on C9 axial; C14 on C15 equatorial	2.23